Electron affinities of radicals, computed (isolated molecules, 298.15 K, from a machine-learned potential, ±3 kJ/mol):

radical	anion	electron affinity (kJ/mol)
[CH2]C(=O)OCOC(=O)c1cccc(C(=O)OC)c1	[CH2-]C(=O)OCOC(=O)c1cccc(C(=O)OC)c1	217.1
COCOC(=O)c1cccc(C([O])=O)c1	COCOC(=O)c1cccc(C(=O)[O-])c1	372.1